Calculated geometry (gas phase, Å, at the energy minimum)

33
C16H13NO3
O 0.7482 0.9242 -0.6081
H 2.7496 -1.1136 -4.4141
C -0.1505 -2.4261 1.5351
H -4.6915 -1.3653 3.3244
H 5.0209 1.4074 -3.5847
C -2.9118 0.7455 1.3033
N 1.3560 -1.1698 0.1427
H -2.6082 -2.3159 2.7128
H -1.4527 1.7205 0.0784
H 4.6827 2.8832 -1.6146
C 3.2113 0.3215 -3.2491
C 2.0802 0.1621 -2.4610
C 2.8310 1.9723 -1.0396
C 3.9544 2.1204 -1.8494
H -0.3580 -3.3247 2.0984
C -3.2600 -0.4013 2.0639
H -5.4019 -0.3814 2.0343
H 1.3462 -0.6010 -2.6812
C -1.7088 0.8398 0.6517
C 0.4817 -0.2135 0.0897
C 1.9109 0.9918 -1.3610
C -4.5877 -0.4446 2.7555
H -3.5199 2.4554 0.7273
C -1.1076 -1.3800 1.4790
H 1.7882 -3.0492 0.8951
C -0.7913 -0.2282 0.7342
O -3.8498 1.7354 1.2697
C -2.3589 -1.4340 2.1361
C 4.1527 1.3034 -2.9513
C 1.0318 -2.2775 0.8712
H -4.6982 0.4027 3.4311
H 2.6630 2.6007 -0.1784
O 3.4481 -0.4603 -4.3414

Structure: Cc1cc2ccnc(Oc3cccc(O)c3)c2cc1O

25
C7H16N2
H -1.7850 1.7192 -1.6192
H -1.1384 1.2478 -3.1965
H 1.9207 -0.1408 -1.9041
C 1.2477 0.5758 -2.3692
C 0.3776 1.2337 -0.2291
H -0.2313 -2.7571 2.7747
C -0.8754 1.6340 -2.2130
H -1.5949 -1.7538 3.2962
H 1.6418 -1.0366 2.0885
H -1.0843 -2.4081 0.5032
C 1.2847 0.3505 0.5691
H 0.0407 -1.3243 3.7929
H -0.4501 2.6427 -2.3394
N 0.0504 0.7254 -1.5632
N -0.4347 -0.8763 1.8083
H -1.0899 -0.7814 -0.1882
H 1.7840 1.5309 -2.4941
C -0.5545 -1.7262 2.9765
C -1.2785 -1.3481 0.7179
H 2.3523 0.4804 0.4572
H 0.8440 2.2298 -0.3165
C 0.8837 -0.5410 1.4885
H 0.9762 0.2044 -3.3560
H -2.3257 -1.2443 1.0014
H -0.5611 1.3633 0.3140

Structure: CN(C)/C=C\CN(C)C

20
C7H11NO
H -1.7265 -1.5225 1.5717
H 3.5488 -1.6912 -1.0606
H -1.8949 1.8722 -0.2395
H 3.3485 -0.0689 -1.7602
H 0.0158 1.0804 1.1495
C 3.3188 -0.6527 -0.8424
H -1.0831 1.2402 -1.7450
C -1.2087 -0.2467 -0.1089
H -3.7195 -0.3444 2.2909
C 1.9794 -0.5914 -0.1499
C -3.1611 -0.0059 1.4307
H 1.5476 1.1505 -1.1324
H -3.5324 0.8657 0.9091
H -0.9652 -1.0371 -0.8060
O 1.6414 -1.4037 0.6897
C -2.0633 -0.6461 1.0301
C -1.2346 1.1419 -0.6805
C -0.0622 0.6928 0.1418
H 4.0794 -0.2757 -0.1604
N 1.1717 0.4427 -0.5276

Structure: C=C[C@H]1C[C@@H]1NC(C)=O